**Bond strengths (calculated, gas phase, 298.15 K, some bonds left out, machine-learned potential, ±0.7 kcal/mol)**

C=CC1SC1(OC)OCCc1cc(S(=O)(=O)C[N+](=O)[O-])ccn1:

{"bond": "C-H", "radicals_formed": "C=CC1SC1(OC)OCCc1cc(S(=O)(=O)C[N+](=O)[O-])[c]cn1 + [H]", "bond_dissociation_enthalpy_kcal_per_mol": 116.5}
{"bond": "C-H", "radicals_formed": "C=CC1SC1(OC)OCCc1[c]c(S(=O)(=O)C[N+](=O)[O-])ccn1 + [H]", "bond_dissociation_enthalpy_kcal_per_mol": 115.1}
{"bond": "C-H", "radicals_formed": "[CH]=CC1SC1(OC)OCCc1cc(S(=O)(=O)C[N+](=O)[O-])ccn1 + [H]", "bond_dissociation_enthalpy_kcal_per_mol": 111.9}
{"bond": "C-H", "radicals_formed": "C=[C]C1SC1(OC)OCCc1cc(S(=O)(=O)C[N+](=O)[O-])ccn1 + [H]", "bond_dissociation_enthalpy_kcal_per_mol": 110.2}
{"bond": "C-H", "radicals_formed": "C=CC1SC1(OC)OCCc1cc(S(=O)(=O)C[N+](=O)[O-])c[c]n1 + [H]", "bond_dissociation_enthalpy_kcal_per_mol": 108.1}
{"bond": "C-C", "radicals_formed": "[CH2]COC1(OC)SC1C=C + O=[N+]([O-])CS(=O)(=O)c1c[c]ncc1", "bond_dissociation_enthalpy_kcal_per_mol": 107.3}
{"bond": "C-C", "radicals_formed": "[CH]=C + COC1(OCCc2cc(S(=O)(=O)C[N+](=O)[O-])ccn2)[CH]S1", "bond_dissociation_enthalpy_kcal_per_mol": 105.5}
{"bond": "C-H", "radicals_formed": "C=CC1SC1(OC)OCCc1cc(S(=O)(=O)[CH][N+](=O)[O-])ccn1 + [H]", "bond_dissociation_enthalpy_kcal_per_mol": 102.4}
{"bond": "C-H", "radicals_formed": "[CH2]OC1(OCCc2cc(S(=O)(=O)C[N+](=O)[O-])ccn2)SC1C=C + [H]", "bond_dissociation_enthalpy_kcal_per_mol": 99.2}
{"bond": "C-H", "radicals_formed": "C=CC1SC1(OC)O[CH]Cc1cc(S(=O)(=O)C[N+](=O)[O-])ccn1 + [H]", "bond_dissociation_enthalpy_kcal_per_mol": 97.7}
{"bond": "C-O", "radicals_formed": "C=CC1S[C]1OC + [O]CCc1cc(S(=O)(=O)C[N+](=O)[O-])ccn1", "bond_dissociation_enthalpy_kcal_per_mol": 94.6}
{"bond": "C-H", "radicals_formed": "C=CC1SC1(OC)OC[CH]c1cc(S(=O)(=O)C[N+](=O)[O-])ccn1 + [H]", "bond_dissociation_enthalpy_kcal_per_mol": 94.0}
{"bond": "C-H", "radicals_formed": "C=C[C]1SC1(OC)OCCc1cc(S(=O)(=O)C[N+](=O)[O-])ccn1 + [H]", "bond_dissociation_enthalpy_kcal_per_mol": 93.6}
{"bond": "C-O", "radicals_formed": "C=CC1S[C]1OCCc1cc(S(=O)(=O)C[N+](=O)[O-])ccn1 + C[O]", "bond_dissociation_enthalpy_kcal_per_mol": 92.4}
{"bond": "C-S", "radicals_formed": "C=CC1SC1(OC)OCCc1c[c]ccn1 + O=[N+]([O-])C[S](=O)=O", "bond_dissociation_enthalpy_kcal_per_mol": 85.5}
{"bond": "C-C", "radicals_formed": "[CH2]OC1(OC)SC1C=C + [CH2]c1cc(S(=O)(=O)C[N+](=O)[O-])ccn1", "bond_dissociation_enthalpy_kcal_per_mol": 84.2}
{"bond": "C-S", "radicals_formed": "C=CC1SC1(OC)OCCc1cc([S](=O)=O)ccn1 + [CH2][N+](=O)[O-]", "bond_dissociation_enthalpy_kcal_per_mol": 66.1}

C=CC=CC1(CC)CCNCOC1:

{"bond": "C-C", "radicals_formed": "[CH]=C + [CH]=CC1(CC)CCNCOC1", "bond_dissociation_enthalpy_kcal_per_mol": 116.0}
{"bond": "C-H", "radicals_formed": "[CH]=CC=CC1(CC)CCNCOC1 + [H]", "bond_dissociation_enthalpy_kcal_per_mol": 112.5}
{"bond": "C-H", "radicals_formed": "C=C[C]=CC1(CC)CCNCOC1 + [H]", "bond_dissociation_enthalpy_kcal_per_mol": 108.8}
{"bond": "C-H", "radicals_formed": "C=CC=[C]C1(CC)CCNCOC1 + [H]", "bond_dissociation_enthalpy_kcal_per_mol": 108.0}
{"bond": "C-H", "radicals_formed": "C=[C]C=CC1(CC)CCNCOC1 + [H]", "bond_dissociation_enthalpy_kcal_per_mol": 102.8}
{"bond": "C-H", "radicals_formed": "[CH2]CC1(C=CC=C)CCNCOC1 + [H]", "bond_dissociation_enthalpy_kcal_per_mol": 101.0}
{"bond": "C-H", "radicals_formed": "C=CC=CC1([CH]C)CCNCOC1 + [H]", "bond_dissociation_enthalpy_kcal_per_mol": 99.6}
{"bond": "C-H", "radicals_formed": "C=CC=CC1(CC)[CH]OCNCC1 + [H]", "bond_dissociation_enthalpy_kcal_per_mol": 97.1}
{"bond": "C-H", "radicals_formed": "C=CC=CC1(CC)[CH]CNCOC1 + [H]", "bond_dissociation_enthalpy_kcal_per_mol": 96.9}
{"bond": "C-C", "radicals_formed": "[CH]=CC=C + CC[C]1CCNCOC1", "bond_dissociation_enthalpy_kcal_per_mol": 96.7}
{"bond": "C-H", "radicals_formed": "C=CC=CC1(CC)CCN[CH]OC1 + [H]", "bond_dissociation_enthalpy_kcal_per_mol": 96.1}
{"bond": "N-H", "radicals_formed": "C=CC=CC1(CC)CC[N]COC1 + [H]", "bond_dissociation_enthalpy_kcal_per_mol": 95.5}
{"bond": "C-H", "radicals_formed": "C=CC=CC1(CC)C[CH]NCOC1 + [H]", "bond_dissociation_enthalpy_kcal_per_mol": 90.7}
{"bond": "C-C", "radicals_formed": "[CH2]C1(C=CC=C)CCNCOC1 + [CH3]", "bond_dissociation_enthalpy_kcal_per_mol": 89.5}
{"bond": "C-C", "radicals_formed": "C=CC=C[C]1CCNCOC1 + [CH2]C", "bond_dissociation_enthalpy_kcal_per_mol": 64.6}

C=CCC(=NO)c1ccc(OC)o1:

{"bond": "C-C", "radicals_formed": "C=CC[C]=NO + COc1cc[c]o1", "bond_dissociation_enthalpy_kcal_per_mol": 121.7}
{"bond": "C-H", "radicals_formed": "C=CCC(=NO)c1c[c]c(OC)o1 + [H]", "bond_dissociation_enthalpy_kcal_per_mol": 120.8}
{"bond": "C-H", "radicals_formed": "C=CCC(=NO)c1[c]cc(OC)o1 + [H]", "bond_dissociation_enthalpy_kcal_per_mol": 119.6}
{"bond": "C-H", "radicals_formed": "[CH]=CCC(=NO)c1ccc(OC)o1 + [H]", "bond_dissociation_enthalpy_kcal_per_mol": 111.6}
{"bond": "C-O", "radicals_formed": "C=CCC(=NO)c1cc[c]o1 + C[O]", "bond_dissociation_enthalpy_kcal_per_mol": 109.7}
{"bond": "C-H", "radicals_formed": "C=[C]CC(=NO)c1ccc(OC)o1 + [H]", "bond_dissociation_enthalpy_kcal_per_mol": 108.7}
{"bond": "C-H", "radicals_formed": "[CH2]Oc1ccc(C(CC=C)=NO)o1 + [H]", "bond_dissociation_enthalpy_kcal_per_mol": 99.2}
{"bond": "C-C", "radicals_formed": "[CH]=C + [CH2]C(=NO)c1ccc(OC)o1", "bond_dissociation_enthalpy_kcal_per_mol": 88.8}
{"bond": "O-H", "radicals_formed": "C=CCC(=N[O])c1ccc(OC)o1 + [H]", "bond_dissociation_enthalpy_kcal_per_mol": 84.0}
{"bond": "C-C", "radicals_formed": "[CH2]C=C + COc1ccc([C]=NO)o1", "bond_dissociation_enthalpy_kcal_per_mol": 81.7}
{"bond": "C-H", "radicals_formed": "C=C[CH]C(=NO)c1ccc(OC)o1 + [H]", "bond_dissociation_enthalpy_kcal_per_mol": 81.2}
{"bond": "N-O", "radicals_formed": "C=CCC(=[N])c1ccc(OC)o1 + [OH]", "bond_dissociation_enthalpy_kcal_per_mol": 64.0}
{"bond": "C-O", "radicals_formed": "C=CCC(=NO)c1ccc([O])o1 + [CH3]", "bond_dissociation_enthalpy_kcal_per_mol": 42.5}

C=CCC(=O)CC(=O)C1NC2CCSCC2CS1:

{"bond": "C-H", "radicals_formed": "[CH]=CCC(=O)CC(=O)C1NC2CCSCC2CS1 + [H]", "bond_dissociation_enthalpy_kcal_per_mol": 111.3}
{"bond": "C-H", "radicals_formed": "C=[C]CC(=O)CC(=O)C1NC2CCSCC2CS1 + [H]", "bond_dissociation_enthalpy_kcal_per_mol": 109.6}
{"bond": "C-H", "radicals_formed": "C=CCC(=O)CC(=O)C1NC2CCSC[C]2CS1 + [H]", "bond_dissociation_enthalpy_kcal_per_mol": 99.6}
{"bond": "C-H", "radicals_formed": "C=CCC(=O)CC(=O)C1NC2[CH]CSCC2CS1 + [H]", "bond_dissociation_enthalpy_kcal_per_mol": 99.4}
{"bond": "C-H", "radicals_formed": "C=CCC(=O)CC(=O)C1NC2C[CH]SCC2CS1 + [H]", "bond_dissociation_enthalpy_kcal_per_mol": 98.0}
{"bond": "N-H", "radicals_formed": "C=CCC(=O)CC(=O)C1[N]C2CCSCC2CS1 + [H]", "bond_dissociation_enthalpy_kcal_per_mol": 97.8}
{"bond": "C-C", "radicals_formed": "[CH]=C + [CH2]C(=O)CC(=O)C1NC2CCSCC2CS1", "bond_dissociation_enthalpy_kcal_per_mol": 97.7}
{"bond": "C-H", "radicals_formed": "C=CCC(=O)CC(=O)C1NC2CCSCC2[CH]S1 + [H]", "bond_dissociation_enthalpy_kcal_per_mol": 95.0}
{"bond": "C-H", "radicals_formed": "C=CCC(=O)[CH]C(=O)C1NC2CCSCC2CS1 + [H]", "bond_dissociation_enthalpy_kcal_per_mol": 93.7}
{"bond": "C-H", "radicals_formed": "C=CCC(=O)CC(=O)C1N[C]2CCSCC2CS1 + [H]", "bond_dissociation_enthalpy_kcal_per_mol": 93.7}
{"bond": "C-H", "radicals_formed": "C=CCC(=O)CC(=O)C1NC2CCS[CH]C2CS1 + [H]", "bond_dissociation_enthalpy_kcal_per_mol": 93.0}
{"bond": "C-H", "radicals_formed": "C=C[CH]C(=O)CC(=O)C1NC2CCSCC2CS1 + [H]", "bond_dissociation_enthalpy_kcal_per_mol": 80.5}
{"bond": "C-C", "radicals_formed": "[CH2]C(=O)CC=C + O=[C]C1NC2CCSCC2CS1", "bond_dissociation_enthalpy_kcal_per_mol": 80.2}
{"bond": "C-C", "radicals_formed": "C=CC[C]=O + [CH2]C(=O)C1NC2CCSCC2CS1", "bond_dissociation_enthalpy_kcal_per_mol": 77.0}
{"bond": "C-H", "radicals_formed": "C=CCC(=O)CC(=O)[C]1NC2CCSCC2CS1 + [H]", "bond_dissociation_enthalpy_kcal_per_mol": 76.3}
{"bond": "C-C", "radicals_formed": "C=CCC(=O)C[C]=O + [CH]1NC2CCSCC2CS1", "bond_dissociation_enthalpy_kcal_per_mol": 76.1}
{"bond": "C-C", "radicals_formed": "[CH2]C=C + O=[C]CC(=O)C1NC2CCSCC2CS1", "bond_dissociation_enthalpy_kcal_per_mol": 70.0}

C=CCC(=O)NC(Sc1cccc(C#N)c1)c1nc(Cl)ns1:

{"bond": "C-C", "radicals_formed": "C=CCC(=O)NC(Sc1c[c]ccc1)c1nc(Cl)ns1 + [C]#N", "bond_dissociation_enthalpy_kcal_per_mol": 133.6}
{"bond": "C-H", "radicals_formed": "C=CCC(=O)NC(Sc1cc[c]c(C#N)c1)c1nc(Cl)ns1 + [H]", "bond_dissociation_enthalpy_kcal_per_mol": 114.9}
{"bond": "C-H", "radicals_formed": "C=CCC(=O)NC(Sc1[c]c(C#N)ccc1)c1nc(Cl)ns1 + [H]", "bond_dissociation_enthalpy_kcal_per_mol": 114.8}
{"bond": "C-H", "radicals_formed": "C=CCC(=O)NC(Sc1[c]ccc(C#N)c1)c1nc(Cl)ns1 + [H]", "bond_dissociation_enthalpy_kcal_per_mol": 114.0}
{"bond": "C-H", "radicals_formed": "C=CCC(=O)NC(Sc1c[c]cc(C#N)c1)c1nc(Cl)ns1 + [H]", "bond_dissociation_enthalpy_kcal_per_mol": 113.6}
{"bond": "C-H", "radicals_formed": "[CH]=CCC(=O)NC(Sc1cccc(C#N)c1)c1nc(Cl)ns1 + [H]", "bond_dissociation_enthalpy_kcal_per_mol": 111.2}
{"bond": "C-H", "radicals_formed": "C=[C]CC(=O)NC(Sc1cccc(C#N)c1)c1nc(Cl)ns1 + [H]", "bond_dissociation_enthalpy_kcal_per_mol": 108.2}
{"bond": "N-H", "radicals_formed": "C=CCC(=O)[N]C(Sc1cccc(C#N)c1)c1nc(Cl)ns1 + [H]", "bond_dissociation_enthalpy_kcal_per_mol": 106.9}
{"bond": "C-N", "radicals_formed": "C=CC[C]=O + N#Cc1cccc(SC([NH])c2nc(Cl)ns2)c1", "bond_dissociation_enthalpy_kcal_per_mol": 99.1}
{"bond": "C-C", "radicals_formed": "[CH]=C + [CH2]C(=O)NC(Sc1cccc(C#N)c1)c1nc(Cl)ns1", "bond_dissociation_enthalpy_kcal_per_mol": 98.9}
{"bond": "C-C", "radicals_formed": "C=CCC(=O)N[CH]Sc1cccc(C#N)c1 + Clc1n[c]sn1", "bond_dissociation_enthalpy_kcal_per_mol": 97.5}
{"bond": "C-Cl", "radicals_formed": "C=CCC(=O)NC(Sc1cccc(C#N)c1)c1n[c]ns1 + [Cl]", "bond_dissociation_enthalpy_kcal_per_mol": 96.1}
{"bond": "C-S", "radicals_formed": "C=CCC(=O)NC([S])c1nc(Cl)ns1 + N#Cc1c[c]ccc1", "bond_dissociation_enthalpy_kcal_per_mol": 91.4}
{"bond": "C-H", "radicals_formed": "C=CCC(=O)N[C](Sc1cccc(C#N)c1)c1nc(Cl)ns1 + [H]", "bond_dissociation_enthalpy_kcal_per_mol": 87.2}
{"bond": "C-N", "radicals_formed": "C=CCC([NH])=O + N#Cc1cccc(S[CH]c2nc(Cl)ns2)c1", "bond_dissociation_enthalpy_kcal_per_mol": 83.4}
{"bond": "C-H", "radicals_formed": "C=C[CH]C(=O)NC(Sc1cccc(C#N)c1)c1nc(Cl)ns1 + [H]", "bond_dissociation_enthalpy_kcal_per_mol": 83.1}
{"bond": "C-C", "radicals_formed": "[CH2]C=C + N#Cc1cccc(SC(N[C]=O)c2nc(Cl)ns2)c1", "bond_dissociation_enthalpy_kcal_per_mol": 76.9}
{"bond": "C-S", "radicals_formed": "C=CCC(=O)N[CH]c1nc(Cl)ns1 + N#Cc1cccc([S])c1", "bond_dissociation_enthalpy_kcal_per_mol": 49.3}

C=CCC(=O)OC(=O)c1nnc(N)c(Br)c1[N+](=O)[O-]:

{"bond": "C-H", "radicals_formed": "[CH]=CCC(=O)OC(=O)c1nnc(N)c(Br)c1[N+](=O)[O-] + [H]", "bond_dissociation_enthalpy_kcal_per_mol": 111.5}
{"bond": "C-N", "radicals_formed": "C=CCC(=O)OC(=O)c1nn[c]c(Br)c1[N+](=O)[O-] + [NH2]", "bond_dissociation_enthalpy_kcal_per_mol": 111.0}
{"bond": "C-H", "radicals_formed": "C=[C]CC(=O)OC(=O)c1nnc(N)c(Br)c1[N+](=O)[O-] + [H]", "bond_dissociation_enthalpy_kcal_per_mol": 108.7}
{"bond": "N-H", "radicals_formed": "C=CCC(=O)OC(=O)c1nnc([NH])c(Br)c1[N+](=O)[O-] + [H]", "bond_dissociation_enthalpy_kcal_per_mol": 100.0}
{"bond": "C-C", "radicals_formed": "C=CCC(=O)O[C]=O + Nc1nn[c]c([N+](=O)[O-])c1Br", "bond_dissociation_enthalpy_kcal_per_mol": 97.4}
{"bond": "C-C", "radicals_formed": "[CH]=C + [CH2]C(=O)OC(=O)c1nnc(N)c(Br)c1[N+](=O)[O-]", "bond_dissociation_enthalpy_kcal_per_mol": 94.9}
{"bond": "C-O", "radicals_formed": "C=CC[C]=O + Nc1nnc(C([O])=O)c([N+](=O)[O-])c1Br", "bond_dissociation_enthalpy_kcal_per_mol": 91.4}
{"bond": "C-O", "radicals_formed": "C=CCC([O])=O + Nc1nnc([C]=O)c([N+](=O)[O-])c1Br", "bond_dissociation_enthalpy_kcal_per_mol": 89.9}
{"bond": "C-H", "radicals_formed": "C=C[CH]C(=O)OC(=O)c1nnc(N)c(Br)c1[N+](=O)[O-] + [H]", "bond_dissociation_enthalpy_kcal_per_mol": 81.4}
{"bond": "C-Br", "radicals_formed": "C=CCC(=O)OC(=O)c1nnc(N)[c]c1[N+](=O)[O-] + [Br]", "bond_dissociation_enthalpy_kcal_per_mol": 80.5}
{"bond": "C-C", "radicals_formed": "[CH2]C=C + Nc1nnc(C(=O)O[C]=O)c([N+](=O)[O-])c1Br", "bond_dissociation_enthalpy_kcal_per_mol": 76.4}